**Calculated conformers (isolated molecules, atoms numbered as in the SMILES, hydrogens last, ±0.1 kcal/mol)**

C=CN(C)C(=O)C1CSC1

conformer,shape,ΔE (kcal/mol)
1,C1-C2-N3-C4 -1°; C2-N3-C5-O6 178°; N3-C5-C7-C8 180°,0.00
2,C1-C2-N3-C4 1°; C2-N3-C5-O6 -1°; N3-C5-C7-C8 -71°,1.02
3,C1-C2-N3-C4 0°; C2-N3-C5-O6 -180°; N3-C5-C7-C8 -59°,2.87
4,C1-C2-N3-C4 1°; C2-N3-C5-O6 0°; N3-C5-C7-C8 -59°,3.99

C=C/C=C/C=C/C=C/c1ccc(OC)cc1

conformer,shape,ΔE (kcal/mol)
1,C1-C2-C3-C4 180°; C3-C4-C5-C6 180°; C5-C6-C7-C8 -180°; C7-C8-C9-C10 1°; C11-C12-O13-C14 -179°,0.00
2,C1-C2-C3-C4 -180°; C3-C4-C5-C6 -180°; C5-C6-C7-C8 -180°; C7-C8-C9-C10 2°; C11-C12-O13-C14 -1°,0.19
3,C1-C2-C3-C4 25°; C3-C4-C5-C6 -179°; C5-C6-C7-C8 -180°; C7-C8-C9-C10 180°; C11-C12-O13-C14 0°,3.14
4,C1-C2-C3-C4 180°; C3-C4-C5-C6 16°; C5-C6-C7-C8 -179°; C7-C8-C9-C10 4°; C11-C12-O13-C14 0°,3.40

C=C/C=C/C=C\C=C/c1ccc(OC)cc1

conformer,shape,ΔE (kcal/mol)
1,C1-C2-C3-C4 180°; C3-C4-C5-C6 180°; C5-C6-C7-C8 172°; C7-C8-C9-C10 145°; C11-C12-O13-C14 180°,0.00
2,C1-C2-C3-C4 -180°; C3-C4-C5-C6 179°; C5-C6-C7-C8 173°; C7-C8-C9-C10 146°; C11-C12-O13-C14 0°,0.05
3,C1-C2-C3-C4 -179°; C3-C4-C5-C6 -171°; C5-C6-C7-C8 46°; C7-C8-C9-C10 32°; C11-C12-O13-C14 -2°,2.55
4,C1-C2-C3-C4 -178°; C3-C4-C5-C6 -171°; C5-C6-C7-C8 47°; C7-C8-C9-C10 34°; C11-C12-O13-C14 -178°,2.62
5,C1-C2-C3-C4 27°; C3-C4-C5-C6 -179°; C5-C6-C7-C8 -173°; C7-C8-C9-C10 38°; C11-C12-O13-C14 -2°,3.11

CCOC(=O)[C@@H](O)C(C)=O

conformer,shape,ΔE (kcal/mol)
1,C1-C2-O3-C4 -179°; C2-O3-C4-O5 -1°; O3-C4-C6-O7 -26°; C4-C6-O7-H17 107°; C4-C6-C8-C9 67°; hydrogen bond O7-H···O10 2.00 Å,0.00
2,C1-C2-O3-C4 -179°; C2-O3-C4-O5 -1°; O3-C4-C6-O7 174°; C4-C6-O7-H17 3°; C4-C6-C8-C9 -87°; hydrogen bond O7-H···O5 2.02 Å,0.28
3,C1-C2-O3-C4 -83°; C2-O3-C4-O5 -2°; O3-C4-C6-O7 148°; C4-C6-O7-H17 99°; C4-C6-C8-C9 72°; hydrogen bond O7-H···O10 2.04 Å,0.86
4,C1-C2-O3-C4 -179°; C2-O3-C4-O5 0°; O3-C4-C6-O7 149°; C4-C6-O7-H17 100°; C4-C6-C8-C9 72°; hydrogen bond O7-H···O10 2.03 Å,0.90
5,C1-C2-O3-C4 -174°; C2-O3-C4-O5 -6°; O3-C4-C6-O7 164°; C4-C6-O7-H17 17°; C4-C6-C8-C9 -179°; hydrogen bond O7-H···O5 2.08 Å,0.98

NCc1ccnc(COC(=O)O)c1

conformer,shape,ΔE (kcal/mol)
1,H14-N1-C2-C3 70°; N1-C2-C3-C4 25°; N6-C7-C8-O9 179°; C7-C8-O9-C10 180°; C8-O9-C10-O11 0°,0.00
2,H14-N1-C2-C3 172°; N1-C2-C3-C4 -29°; N6-C7-C8-O9 87°; C7-C8-O9-C10 86°; C8-O9-C10-O11 2°,0.26
3,H14-N1-C2-C3 -172°; N1-C2-C3-C4 30°; N6-C7-C8-O9 96°; C7-C8-O9-C10 89°; C8-O9-C10-O11 1°,0.30
4,H14-N1-C2-C3 -69°; N1-C2-C3-C4 139°; N6-C7-C8-O9 80°; C7-C8-O9-C10 83°; C8-O9-C10-O11 2°,0.86
5,H14-N1-C2-C3 57°; N1-C2-C3-C4 -97°; N6-C7-C8-O9 84°; C7-C8-O9-C10 82°; C8-O9-C10-O11 2°,1.20

CS(=O)(=O)CC(=O)/N=C/N

conformer,shape,ΔE (kcal/mol)
1,C1-S2-C5-C6 -72°; S2-C5-C6-O7 75°; C5-C6-N8-C9 150°; N8-C9-N10-H17 2°,0.00
2,C1-S2-C5-C6 83°; S2-C5-C6-O7 119°; C5-C6-N8-C9 157°; N8-C9-N10-H17 -1°,0.91

18
CS(=O)(=O)CC(=O)/N=C/N conformer 1, 0.00 kcal/mol
C 2.748 -0.116 0.132
S 1.477 -1.297 -0.179
O 2.049 -2.403 -0.887
O 0.758 -1.517 1.042
C 0.378 -0.460 -1.312
C -0.388 0.626 -0.591
O 0.154 1.673 -0.290
N -1.712 0.297 -0.335
C -2.197 0.849 0.725
N -3.482 0.717 1.063
H 2.297 0.797 0.510
H 3.293 0.065 -0.790
H 3.395 -0.576 0.874
H 0.987 -0.051 -2.115
H -0.277 -1.244 -1.686
H -1.583 1.440 1.402
H -4.082 0.151 0.491
H -3.815 1.050 1.946

18
CS(=O)(=O)CC(=O)/N=C/N conformer 2, 0.91 kcal/mol
C -1.607 1.320 -0.730
S -0.658 0.352 -1.857
O -0.742 0.969 -3.148
O -1.025 -1.023 -1.689
C 1.034 0.539 -1.310
C 1.403 -0.390 -0.178
O 2.283 -1.212 -0.308
N 0.671 -0.166 0.994
C 0.613 -1.196 1.768
N 0.023 -1.152 2.965
H -2.645 1.159 -1.014
H -1.411 0.968 0.278
H -1.338 2.366 -0.850
H 1.175 1.582 -1.028
H 1.632 0.308 -2.189
H 1.036 -2.157 1.481
H -0.374 -0.290 3.291
H -0.069 -1.977 3.522